## Enthalpies of homolysis (calculated, gas phase, 298.15 K, machine-learned potential, ±0.6 kcal/mol)

### CN(C)c1cncc(S(C)(=O)=O)c1

bond	radicals formed	enthalpy of homolysis (kcal/mol)
C-H	CN(C)c1[c]c(S(C)(=O)=O)cnc1 + [H]	112.7
C-H	CN(C)c1cn[c]c(S(C)(=O)=O)c1 + [H]	109.3
C-H	CN(C)c1[c]ncc(S(C)(=O)=O)c1 + [H]	104.8
C-H	[CH2]S(=O)(=O)c1cncc(N(C)C)c1 + [H]	104.3
C-N	C[N]C + CS(=O)(=O)c1c[c]cnc1	96.7
C-H	[CH2]N(C)c1cncc(S(C)(=O)=O)c1 + [H]	90.8
C-S	CN(C)c1c[c]cnc1 + C[S](=O)=O	82.5
C-S	CN(C)c1cncc([S](=O)=O)c1 + [CH3]	71.8
C-N	[CH3] + C[N]c1cncc(S(C)(=O)=O)c1	71.8

### CN(C)c1cncc(S)c1

bond	radicals formed	enthalpy of homolysis (kcal/mol)
C-H	CN(C)c1[c]c(S)cnc1 + [H]	111.5
C-H	CN(C)c1cn[c]c(S)c1 + [H]	108.1
C-H	CN(C)c1[c]ncc(S)c1 + [H]	105.0
C-N	C[N]C + Sc1c[c]cnc1	95.2
C-H	[CH2]N(C)c1cncc(S)c1 + [H]	90.4
C-S	CN(C)c1c[c]cnc1 + [SH]	87.7
S-H	CN(C)c1cncc([S])c1 + [H]	80.3
C-N	[CH3] + C[N]c1cncc(S)c1	70.5

### COC(=O)c1cncc(-c2ccccc2)c1

bond	radicals formed	enthalpy of homolysis (kcal/mol)
C-C	COC(=O)c1c[c]cnc1 + [c]1ccccc1	118.8
C-H	COC(=O)c1[c]c(-c2ccccc2)cnc1 + [H]	113.4
C-H	COC(=O)c1cncc(-c2cc[c]cc2)c1 + [H]	113.1
C-H	COC(=O)c1cncc(-c2[c]cccc2)c1 + [H]	112.8
C-H	COC(=O)c1cncc(-c2c[c]ccc2)c1 + [H]	112.8
C-H	COC(=O)c1[c]ncc(-c2ccccc2)c1 + [H]	108.5
C-C	CO[C]=O + [c]1cncc(-c2ccccc2)c1	107.6
C-H	COC(=O)c1cn[c]c(-c2ccccc2)c1 + [H]	106.8
C-O	C[O] + O=[C]c1cncc(-c2ccccc2)c1	101.1
C-H	[CH2]OC(=O)c1cncc(-c2ccccc2)c1 + [H]	99.3
C-O	[CH3] + [O]C(=O)c1cncc(-c2ccccc2)c1	88.6

### COC(=O)c1cncc(C#N)c1

bond	radicals formed	enthalpy of homolysis (kcal/mol)
C-C	COC(=O)c1c[c]cnc1 + [C]#N	132.1
C-H	COC(=O)c1[c]c(C#N)cnc1 + [H]	115.1
C-H	COC(=O)c1[c]ncc(C#N)c1 + [H]	109.0
C-H	COC(=O)c1cn[c]c(C#N)c1 + [H]	108.9
C-C	CO[C]=O + N#Cc1c[c]cnc1	107.4
C-O	C[O] + N#Cc1cncc([C]=O)c1	102.1
C-H	[CH2]OC(=O)c1cncc(C#N)c1 + [H]	99.8
C-O	[CH3] + N#Cc1cncc(C([O])=O)c1	90.1

### COC(=O)c1cncc(C(=O)OC)c1

bond	radicals formed	enthalpy of homolysis (kcal/mol)
C-H	COC(=O)c1[c]c(C(=O)OC)cnc1 + [H]	114.5
C-H	COC(=O)c1[c]ncc(C(=O)OC)c1 + [H]	108.5
C-C	CO[C]=O + COC(=O)c1c[c]cnc1	107.4
C-O	C[O] + COC(=O)c1cncc([C]=O)c1	101.3
C-H	[CH2]OC(=O)c1cncc(C(=O)OC)c1 + [H]	99.5
C-O	[CH3] + COC(=O)c1cncc(C([O])=O)c1	89.1

### COC(=O)c1cncc(C(C)=O)c1

bond	radicals formed	enthalpy of homolysis (kcal/mol)
C-H	COC(=O)c1[c]c(C(C)=O)cnc1 + [H]	112.7
C-H	COC(=O)c1[c]ncc(C(C)=O)c1 + [H]	108.5
C-C	CO[C]=O + CC(=O)c1c[c]cnc1	107.1
C-H	COC(=O)c1cn[c]c(C(C)=O)c1 + [H]	106.5
C-O	C[O] + CC(=O)c1cncc([C]=O)c1	101.4
C-H	[CH2]OC(=O)c1cncc(C(C)=O)c1 + [H]	99.5
C-C	COC(=O)c1c[c]cnc1 + C[C]=O	97.6
C-H	[CH2]C(=O)c1cncc(C(=O)OC)c1 + [H]	96.5
C-O	[CH3] + CC(=O)c1cncc(C([O])=O)c1	89.2
C-C	COC(=O)c1cncc([C]=O)c1 + [CH3]	85.9